Acidities (computed, gas phase, 298.15 K, from a machine-learned potential, ±0.6 kcal/mol)

**CC(=O)OC1CCN(Br)CC1**

ion formed	atom	deprotonation enthalpy (kcal/mol)
[CH2-]C(=O)OC1CCN(Br)CC1	C	365.4

**CC(=O)OC1CCN(C(C)(C)C)CC1**

ion formed	atom	deprotonation enthalpy (kcal/mol)
[CH2-]C(=O)OC1CCN(C(C)(C)C)CC1	C	370.4

**CC(=O)OC1CCN(C(C)C)CC1**

ion formed	atom	deprotonation enthalpy (kcal/mol)
[CH2-]C(=O)OC1CCN(C(C)C)CC1	C	371.2

**CC(=O)OC1CCN(C(N)=O)CC1**

ion formed	atom	deprotonation enthalpy (kcal/mol)
CC(=O)OC1CCN(C([NH-])=O)CC1	N	355.9
[CH2-]C(=O)OC1CCN(C(N)=O)CC1	C	366.4

**CC(=O)OC1CCN(C)CC1**

ion formed	atom	deprotonation enthalpy (kcal/mol)
[CH2-]C(=O)OC1CCN(C)CC1	C	370.9

**CC(=O)OC1CCN(C2CC2)CC1**

ion formed	atom	deprotonation enthalpy (kcal/mol)
[CH2-]C(=O)OC1CCN(C2CC2)CC1	C	369.7

**CC(=O)OC1CCN(CN)CC1**

ion formed	atom	deprotonation enthalpy (kcal/mol)
[CH2-]C(=O)OC1CCN(CN)CC1	C	365.9
CC(=O)OC1CCN(C[NH-])CC1	N	386.8

**CC(=O)OC1CCN(CO)CC1**

ion formed	atom	deprotonation enthalpy (kcal/mol)
CC(=O)OC1CCN(C[O-])CC1	O	364.2
[CH2-]C(=O)OC1CCN(CO)CC1	C	366.5

**CC(=O)OC1CCN(N(C)C)CC1**

ion formed	atom	deprotonation enthalpy (kcal/mol)
[CH2-]C(=O)OC1CCN(N(C)C)CC1	C	369.1

**CC(=O)OC1CCN(O)CC1**

ion formed	atom	deprotonation enthalpy (kcal/mol)
[CH2-]C(=O)OC1CCN(O)CC1	C	369.2
CC(=O)OC1CCN([O-])CC1	O	370.9

**CC(=O)OC1CCNCC1**

ion formed	atom	deprotonation enthalpy (kcal/mol)
[CH2-]C(=O)OC1CCNCC1	C	371.6
CC(=O)OC1CC[N-]CC1	N	385.1

**CC(=O)ON1CCC(C(C)(C)C)CC1**

ion formed	atom	deprotonation enthalpy (kcal/mol)
[CH2-]C(=O)ON1CCC(C(C)(C)C)CC1	C	370.9